Ladder of single atoms of H, Na and O, Na5H5O6, computed

Start (Å):
O 0.08 0.03 0.00
Na -0.01 3.51 -0.16
O 0.01 5.23 0.11
H -0.04 7.00 0.07
Na -0.04 8.70 -0.13
O -0.00 10.44 -0.10
H 3.57 -0.08 -0.01
Na 3.59 1.73 -0.03
O 3.66 3.49 -0.02
H 3.43 5.23 -0.02
Na 3.62 6.84 0.01
O 3.65 8.69 0.07
H 3.51 10.40 0.02
Na 1.83 1.91 -0.04
O 1.86 5.44 0.04
H 1.84 8.74 -0.07

Relaxed: Na5H5O6
Energy released: 2671 kJ/mol, ±2%

Relaxed positions (Å):
O -0.03 2.23 -0.47
Na -0.86 4.21 -0.45
O -0.60 6.29 0.73
H 0.04 6.16 1.44
Na -0.10 8.30 -0.45
O 1.67 9.53 -0.32
H 4.18 1.32 -0.78
Na 4.92 2.80 0.36
O 3.09 3.93 0.73
H 2.80 4.00 1.64
Na 2.54 5.80 -0.30
O 3.45 7.79 -0.53
H 4.30 8.21 -0.56
Na 2.16 2.02 -0.36
O 0.25 6.12 -0.50
H 2.75 8.57 -0.44

Heated to 2200 K, 1.5 ps at each temperature: Na5H3O5 and H2O (water)

Wheel of single atoms of Mg and O, Mg13O14

Start (Å):
O 6.20 0.08 -0.02
Mg 5.68 2.18 0.05
O 4.82 3.84 -0.03
Mg 3.16 5.49 -0.09
O 0.97 6.07 0.02
Mg -1.11 6.04 0.05
O -3.13 5.40 -0.09
Mg -4.66 3.96 0.00
O -5.80 2.13 0.17
Mg -6.25 -0.12 0.01
O -5.75 -2.00 0.04
Mg -4.69 -3.88 0.04
O -3.08 -5.39 0.01
Mg -0.95 -5.96 -0.02
O 1.04 -6.04 0.04
Mg 3.08 -5.46 -0.06
O 4.81 -3.94 -0.06
Mg 5.72 -2.13 0.01
O -4.29 -0.01 0.03
Mg -2.11 -0.03 -0.08
O -0.02 0.03 0.03
Mg 2.18 -0.02 0.04
O 4.21 0.05 0.04
Mg 0.07 -4.14 -0.04
O 0.05 -2.21 0.04
Mg -0.01 2.18 0.10
O -0.07 4.27 -0.11

Relaxed: Mg13O14
Energy released: 32.9 eV, ±2%